## Bonds broken and formed, computed (gas phase, 298.15 K, bond dissociation enthalpies in kcal/mol, ±0.6 kcal/mol)

N#CCOc1cccc(C(N)=O)c1 + hydrogen chloride (Cl) -> NC(=O)c1cccc(Cl)c1 + N#CCO; broken C-O in N#CCOc1cccc(C(N)=O)c1 103.0, Cl-H in hydrogen chloride (Cl) 103.0; formed C-Cl in NC(=O)c1cccc(Cl)c1 96.7, O-H in N#CCO 107.3; ΔH 206.0 - 204.0 = 2.0 kcal/mol